Calculated conformers of C=CCc1ccc(CCO)[nH]1 (isolated molecules, atoms numbered as in the SMILES, hydrogens last, ±0.4 kJ/mol):

conformer: shape | relative energy (kJ/mol)
1: C1-C2-C3-C4 117°; C2-C3-C4-C5 124°; C6-C7-C8-C9 -130°; C7-C8-C9-O10 -68°; C8-C9-O10-H23 176°; hydrogen bond N11-H···O10 2.20 Å | 0.0
2: C1-C2-C3-C4 -116°; C2-C3-C4-C5 -129°; C6-C7-C8-C9 -91°; C7-C8-C9-O10 60°; C8-C9-O10-H23 -49° | 1.5
3: C1-C2-C3-C4 -114°; C2-C3-C4-C5 -132°; C6-C7-C8-C9 95°; C7-C8-C9-O10 58°; C8-C9-O10-H23 -67° | 2.0
4: C1-C2-C3-C4 6°; C2-C3-C4-C5 -105°; C6-C7-C8-C9 -128°; C7-C8-C9-O10 -67°; C8-C9-O10-H23 178°; hydrogen bond N11-H···O10 2.24 Å | 2.2
5: C1-C2-C3-C4 -116°; C2-C3-C4-C5 -134°; C6-C7-C8-C9 30°; C7-C8-C9-O10 61°; C8-C9-O10-H23 -55° | 3.9